Calculated conformers (isolated molecules, atoms numbered as in the SMILES, hydrogens last, machine-learned potential, ±0.1 kcal/mol)

**Clc1ccc(/C=C\C=N\c2ccccc2)cc1**

| conformer | shape | energy above the lowest (kcal/mol) |
| --- | --- | --- |
| 1 | C4-C5-C6-C7 -41°; C6-C7-C8-N9 174°; C8-N9-C10-C11 140° | 0.00 |
| 2 | C4-C5-C6-C7 140°; C6-C7-C8-N9 178°; C8-N9-C10-C11 144° | 0.04 |
| 3 | C4-C5-C6-C7 140°; C6-C7-C8-N9 174°; C8-N9-C10-C11 40° | 0.05 |
| 4 | C4-C5-C6-C7 -16°; C6-C7-C8-N9 25°; C8-N9-C10-C11 45° | 3.74 |
| 5 | C4-C5-C6-C7 -145°; C6-C7-C8-N9 26°; C8-N9-C10-C11 141° | 4.69 |

**CSCOCOCCl**

| conformer | shape | energy above the lowest (kcal/mol) |
| --- | --- | --- |
| 1 | C1-S2-C3-O4 -100°; S2-C3-O4-C5 58°; C3-O4-C5-O6 63°; O4-C5-O6-C7 66°; C5-O6-C7-Cl8 74° | 0.00 |
| 2 | C1-S2-C3-O4 -66°; S2-C3-O4-C5 -177°; C3-O4-C5-O6 69°; O4-C5-O6-C7 64°; C5-O6-C7-Cl8 73° | 0.48 |
| 3 | C1-S2-C3-O4 67°; S2-C3-O4-C5 71°; C3-O4-C5-O6 72°; O4-C5-O6-C7 -174°; C5-O6-C7-Cl8 75° | 1.14 |
| 4 | C1-S2-C3-O4 62°; S2-C3-O4-C5 68°; C3-O4-C5-O6 -171°; O4-C5-O6-C7 59°; C5-O6-C7-Cl8 66° | 1.15 |
| 5 | C1-S2-C3-O4 -101°; S2-C3-O4-C5 60°; C3-O4-C5-O6 66°; O4-C5-O6-C7 167°; C5-O6-C7-Cl8 73° | 2.07 |

17
CSCOCOCCl conformer 1, 0.00 kcal/mol
C -1.943 -0.224 1.565
S -1.998 1.315 0.620
C -1.097 0.827 -0.864
O 0.262 1.230 -0.921
C 1.051 0.784 0.135
O 1.145 -0.628 0.184
C 1.804 -1.179 -0.898
Cl 3.585 -0.920 -0.815
H -2.466 -1.014 1.031
H -0.923 -0.533 1.775
H -2.462 -0.030 2.500
H -1.569 1.316 -1.709
H -1.187 -0.255 -0.968
H 0.629 1.076 1.095
H 2.034 1.225 -0.015
H 1.649 -2.250 -0.872
H 1.487 -0.742 -1.842

17
CSCOCOCCl conformer 2, 0.48 kcal/mol
C 1.857 -1.545 1.991
S 1.213 -2.120 0.411
C 0.941 -0.541 -0.365
O -0.084 0.175 0.314
C -0.372 1.395 -0.294
O -1.003 1.237 -1.548
C -2.246 0.637 -1.473
Cl -3.494 1.739 -0.783
H 2.092 -2.429 2.579
H 1.109 -0.954 2.512
H 2.764 -0.963 1.845
H 1.862 0.050 -0.356
H 0.656 -0.744 -1.398
H -1.023 1.933 0.393
H 0.533 1.964 -0.509
H -2.562 0.410 -2.483
H -2.243 -0.244 -0.837

17
CSCOCOCCl conformer 3, 1.14 kcal/mol
C -2.335 0.979 -1.781
S -0.947 1.677 -0.867
C -1.069 0.662 0.611
O -0.777 -0.712 0.404
C 0.557 -0.961 0.161
O 1.276 -0.774 1.378
C 2.636 -0.869 1.221
Cl 3.349 0.589 0.421
H -2.193 -0.088 -1.931
H -3.269 1.162 -1.254
H -2.366 1.477 -2.746
H -2.088 0.687 0.986
H -0.393 1.095 1.347
H 0.961 -0.287 -0.600
H 0.638 -2.002 -0.152
H 3.087 -0.922 2.203
H 2.933 -1.712 0.599

17
CSCOCOCCl conformer 4, 1.15 kcal/mol
C -1.755 0.663 -1.426
S -0.546 -0.507 -2.070
C 0.958 0.303 -1.491
O 1.084 0.417 -0.093
C 1.268 -0.818 0.557
O 1.172 -0.614 1.935
C -0.034 -0.089 2.357
Cl -1.416 -1.220 2.094
H -1.753 0.659 -0.340
H -2.729 0.334 -1.779
H -1.556 1.664 -1.804
H 1.786 -0.269 -1.921
H 0.990 1.321 -1.870
H 0.514 -1.532 0.216
H 2.275 -1.200 0.383
H 0.039 0.065 3.425
H -0.296 0.821 1.827